# Calculated tautomeric equilibria (gas phase, 298.15 K, ±0.5 kcal/mol)

tautomer A,tautomer B,ΔH (A to B) (kcal/mol),ΔG (A to B) (kcal/mol),B at equilibrium (%)
COC(O)=CC(O)CC#N,COC(=O)CC(O)CC#N,-26.0,-25.4,>99
CC(C)c1cccc(C(O)=Cc2ccccc2)c1,CC(C)c1cccc(C(=O)Cc2ccccc2)c1,-7.9,-7.8,>99
CC(=O)C1CC=C(O)C(CN)C1,CC(=O)C1CCC(=O)C(CN)C1,-6.7,-7.9,>99
C=C(O)C1CCC(O)=C(CN)C1,CC(=O)C1CCC(=O)C(CN)C1,-17.1,-17.9,>99
C=C(O)C1CC=C(O)C(CN)C1,CC(=O)C1CCC(=O)C(CN)C1,-18.7,-20.4,>99
CC(O)=C1CCC(=O)C(CN)C1,CC(=O)C1CCC(=O)C(CN)C1,-11.0,-11.0,>99